## Conformers (calculated, isolated molecules, atoms numbered as in the SMILES, hydrogens last, from a machine-learned potential, ±0.1 kcal/mol)

### C#C[C@@H]1C[C@H](N(C)C)CO1

| conformer | shape | relative energy (kcal/mol) |
| --- | --- | --- |
| 1 | C4-C5-N6-C7 -176° | 0.00 |
| 2 | C4-C5-N6-C7 -64° | 1.26 |
| 3 | C4-C5-N6-C7 -46° | 1.96 |

### CS[C@@](O)(C#N)Cc1ccc(C)cc1

| conformer | shape | relative energy (kcal/mol) |
| --- | --- | --- |
| 1 | C1-S2-C3-O4 -63°; S2-C3-O4-H18 -63°; S2-C3-C7-C8 66°; C3-C7-C8-C9 85° | 0.00 |
| 2 | C1-S2-C3-O4 -155°; S2-C3-O4-H18 52°; S2-C3-C7-C8 -59°; C3-C7-C8-C9 96° | 0.67 |
| 3 | C1-S2-C3-O4 -61°; S2-C3-O4-H18 -51°; S2-C3-C7-C8 -61°; C3-C7-C8-C9 98° | 1.34 |
| 4 | C1-S2-C3-O4 -62°; S2-C3-O4-H18 -51°; S2-C3-C7-C8 180°; C3-C7-C8-C9 88° | 1.53 |
| 5 | C1-S2-C3-O4 63°; S2-C3-O4-H18 54°; S2-C3-C7-C8 -172°; C3-C7-C8-C9 95° | 2.16 |

### COC[C@@H](F)CCc1ccccc1

| conformer | shape | relative energy (kcal/mol) |
| --- | --- | --- |
| 1 | C1-O2-C3-C4 176°; O2-C3-C4-F5 -73°; C3-C4-C6-C7 177°; C4-C6-C7-C8 -63°; C6-C7-C8-C9 102° | 0.00 |
| 2 | C1-O2-C3-C4 77°; O2-C3-C4-F5 -78°; C3-C4-C6-C7 178°; C4-C6-C7-C8 -62°; C6-C7-C8-C9 102° | 0.21 |
| 3 | C1-O2-C3-C4 -177°; O2-C3-C4-F5 69°; C3-C4-C6-C7 -177°; C4-C6-C7-C8 -62°; C6-C7-C8-C9 99° | 0.22 |
| 4 | C1-O2-C3-C4 -178°; O2-C3-C4-F5 -178°; C3-C4-C6-C7 -55°; C4-C6-C7-C8 -175°; C6-C7-C8-C9 93° | 0.57 |
| 5 | C1-O2-C3-C4 77°; O2-C3-C4-F5 -80°; C3-C4-C6-C7 59°; C4-C6-C7-C8 59°; C6-C7-C8-C9 62° | 0.59 |

### C#COB(O)c1ccnn1P(C)C

| conformer | shape | relative energy (kcal/mol) |
| --- | --- | --- |
| 1 | C2-O3-B4-O5 0°; O3-B4-O5-H15 -180°; O3-B4-C6-C7 0°; N9-N10-P11-C12 51° | 0.00 |
| 2 | C2-O3-B4-O5 1°; O3-B4-O5-H15 1°; O3-B4-C6-C7 -157°; N9-N10-P11-C12 -44° | 3.17 |
| 3 | C2-O3-B4-O5 1°; O3-B4-O5-H15 0°; O3-B4-C6-C7 -177°; N9-N10-P11-C12 -48° | 3.20 |
| 4 | C2-O3-B4-O5 171°; O3-B4-O5-H15 177°; O3-B4-C6-C7 124°; N9-N10-P11-C12 50° | 4.89 |
| 5 | C2-O3-B4-O5 176°; O3-B4-O5-H15 -4°; O3-B4-C6-C7 -36°; N9-N10-P11-C12 40° | 5.15 |